# Conformers, computed (gas phase, atoms numbered as in the SMILES, hydrogens last, from a machine-learned potential, ±0.4 kJ/mol)

## CC(=O)N[C@H]1C[C@H](O)C[C@H]([C@@H](O)c2ccccc2S(N)(=O)=O)S1

conformer: shape | energy above the lowest (kJ/mol)
- 1: C1-C2-N4-C5 177°; C2-N4-C5-C6 152°; C6-C7-O8-H32 -147°; C9-C10-C11-O12 38°; C10-C11-O12-H37 46°; N4 on C5 equatorial; O8 on C7 axial; C11 on C10 axial; hydrogen bond O8-H···O12 2.10 Å; hydrogen bond O12-H···O22 1.87 Å; hydrogen bond N20-H···O12 2.19 Å | 0.00
- 2: C1-C2-N4-C5 175°; C2-N4-C5-C6 78°; C6-C7-O8-H32 -58°; C9-C10-C11-O12 61°; C10-C11-O12-H37 42°; N4 on C5 axial; O8 on C7 equatorial; C11 on C10 equatorial; hydrogen bond O12-H···O21 1.93 Å; hydrogen bond N20-H···O12 2.22 Å | 21.07
- 3: C1-C2-N4-C5 -176°; C2-N4-C5-C6 -69°; C6-C7-O8-H32 -172°; C9-C10-C11-O12 -66°; C10-C11-O12-H37 -48°; hydrogen bond N20-H···O3 1.91 Å | 28.53
- 4: C1-C2-N4-C5 -12°; C2-N4-C5-C6 160°; C6-C7-O8-H32 -180°; C9-C10-C11-O12 -59°; C10-C11-O12-H37 -49°; N4 on C5 axial; O8 on C7 equatorial; C11 on C10 equatorial | 35.44
- 5: C1-C2-N4-C5 171°; C2-N4-C5-C6 79°; C6-C7-O8-H32 57°; C9-C10-C11-O12 -179°; C10-C11-O12-H37 36°; N4 on C5 axial; O8 on C7 equatorial; C11 on C10 equatorial | 39.05

## CC(=O)N[C@H]1C[C@@H](O)C[C@H]([C@H](O)c2ccccc2S(N)(=O)=O)S1

- 1: C1-C2-N4-C5 -36°; C2-N4-C5-C6 -172°; C6-C7-O8-H32 146°; C9-C10-C11-O12 -178°; C10-C11-O12-H37 -61°; N4 on C5 axial; O8 on C7 axial; C11 on C10 equatorial; hydrogen bond N4-H···O8 1.96 Å; hydrogen bond O8-H···O21 1.95 Å; hydrogen bond N20-H···O3 1.91 Å | 0.00
- 2: C1-C2-N4-C5 177°; C2-N4-C5-C6 146°; C6-C7-O8-H32 -165°; C9-C10-C11-O12 -175°; C10-C11-O12-H37 49°; N4 on C5 equatorial; O8 on C7 equatorial; C11 on C10 axial; hydrogen bond O8-H···O21 2.15 Å | 9.33
- 3: C1-C2-N4-C5 176°; C2-N4-C5-C6 153°; C6-C7-O8-H32 -175°; C9-C10-C11-O12 -61°; C10-C11-O12-H37 -178°; N4 on C5 equatorial; O8 on C7 equatorial; C11 on C10 axial | 16.35
- 4: C1-C2-N4-C5 173°; C2-N4-C5-C6 153°; C6-C7-O8-H32 -72°; C9-C10-C11-O12 173°; C10-C11-O12-H37 49°; N4 on C5 axial; O8 on C7 axial; C11 on C10 equatorial; hydrogen bond N4-H···O8 2.12 Å | 16.74
- 5: C1-C2-N4-C5 -175°; C2-N4-C5-C6 -54°; C6-C7-O8-H32 -50°; C9-C10-C11-O12 -165°; C10-C11-O12-H37 23°; N4 on C5 equatorial; O8 on C7 equatorial; C11 on C10 axial; hydrogen bond N20-H···O12 1.97 Å | 22.64

## O=[N+]([O-])c1ncccc1Oc1ccccc1

- 1: O1-N2-C4-N5 -62°; C8-C9-O10-C11 -45°; C9-O10-C11-C12 -50° | 0.00
- 2: O1-N2-C4-N5 119°; C8-C9-O10-C11 -58°; C9-O10-C11-C12 153° | 0.22
- 3: O1-N2-C4-N5 129°; C8-C9-O10-C11 132°; C9-O10-C11-C12 152° | 0.48

## CP(C)[C@H]1CC[C@H](CC(=O)O)C1

- 1: C1-P2-C4-C5 171°; C6-C7-C8-C9 176°; C7-C8-C9-O10 -12°; C8-C9-O11-H27 178° | 0.00
- 2: C1-P2-C4-C5 66°; C6-C7-C8-C9 -177°; C7-C8-C9-O10 104°; C8-C9-O11-H27 178° | 1.28
- 3: C1-P2-C4-C5 175°; C6-C7-C8-C9 176°; C7-C8-C9-O10 -10°; C8-C9-O11-H27 178° | 1.33
- 4: C1-P2-C4-C5 -77°; C6-C7-C8-C9 175°; C7-C8-C9-O10 -11°; C8-C9-O11-H27 179° | 1.33
- 5: C1-P2-C4-C5 167°; C6-C7-C8-C9 60°; C7-C8-C9-O10 -116°; C8-C9-O11-H27 -179° | 1.38

## CP(C)[C@H]1CC[C@@H](CC(=O)O)C1

- 1: C1-P2-C4-C5 176°; C6-C7-C8-C9 -175°; C7-C8-C9-O10 12°; C8-C9-O11-H27 -179° | 0.00
- 2: C1-P2-C4-C5 173°; C6-C7-C8-C9 -175°; C7-C8-C9-O10 10°; C8-C9-O11-H27 -179° | 0.12
- 3: C1-P2-C4-C5 73°; C6-C7-C8-C9 -68°; C7-C8-C9-O10 -12°; C8-C9-O11-H27 178° | 0.47
- 4: C1-P2-C4-C5 172°; C6-C7-C8-C9 -68°; C7-C8-C9-O10 -12°; C8-C9-O11-H27 179° | 0.66
- 5: C1-P2-C4-C5 71°; C6-C7-C8-C9 -60°; C7-C8-C9-O10 110°; C8-C9-O11-H27 179° | 3.23

## CN(CC(=O)O)C(=O)CB(O)O

- 1: C1-N2-C3-C4 -92°; N2-C3-C4-O5 114°; C3-C4-O6-H18 1°; C1-N2-C7-O8 168°; N2-C7-C9-B10 -152°; hydrogen bond O6-H···O8 1.79 Å; hydrogen bond O11-H···O8 1.85 Å | 0.00
- 2: C1-N2-C3-C4 -89°; N2-C3-C4-O5 174°; C3-C4-O6-H18 -178°; C1-N2-C7-O8 -9°; N2-C7-C9-B10 -131°; hydrogen bond O11-H···O8 1.88 Å | 8.90
- 3: C1-N2-C3-C4 81°; N2-C3-C4-O5 9°; C3-C4-O6-H18 -179°; C1-N2-C7-O8 9°; N2-C7-C9-B10 -176°; hydrogen bond O12-H···O8 1.80 Å | 17.34
- 4: C1-N2-C3-C4 -106°; N2-C3-C4-O5 -143°; C3-C4-O6-H18 -175°; C1-N2-C7-O8 -7°; N2-C7-C9-B10 -109°; hydrogen bond O11-H···O8 2.07 Å | 18.54
- 5: C1-N2-C3-C4 82°; N2-C3-C4-O5 7°; C3-C4-O6-H18 -179°; C1-N2-C7-O8 9°; N2-C7-C9-B10 -85° | 39.34